**Computed enthalpies of isomers (isolated molecules, 298.15 K)**

C6H6N2O3 (±2 kJ/mol):

| isomer | ΔH relative to the lowest isomer listed (kJ/mol) |
| --- | --- |
| CC(=O)c1cc(=O)[nH]c(=O)[nH]1 | 0 |
| N#C[C@@H]1C[C@@H](C(N)=O)C(=O)O1 | 75 |
| CC(=O)NC(=O)C(=O)CC#N | 102 |
| N#CCC(=O)CC(=O)C(N)=O | 117 |
| CC(=O)NC(=O)CC(=O)C#N | 117 |
| N#CC(=O)CCC(=O)C(N)=O | 139 |

C4H5N3O (±1.5 kJ/mol):

| isomer | ΔH relative to the lowest isomer listed (kJ/mol) |
| --- | --- |
| NC(=O)c1ncc[nH]1 | 0 |
| COc1ncncn1 | 103 |
| CC(=O)c1cnn[nH]1 | 171 |
| c1nn[nH]c1[C@@H]1CO1 | 303 |

C12H15F3N4O5 (±4 kJ/mol):

| isomer | ΔH relative to the lowest isomer listed (kJ/mol) |
| --- | --- |
| CCO[C@@H]1C[C@@](C(=O)N(C(=O)O)c2cc[nH]n2)(C(F)(F)F)O[C@H]1N | 0 |
| CN(CNO)c1ccc(C(=O)OCC=O)c(OC(F)(F)F)c1NN | 283 |

C12H15NO2 (±1 kJ/mol):

| isomer | ΔH relative to the lowest isomer listed (kJ/mol) |
| --- | --- |
| CO/C(Cc1ccccc1)=N/C[C@@H]1CO1 | 0 |
| CO/C(Cc1ccccc1)=N\C[C@@H]1CO1 | 20 |